Isomers, calculated (gas phase, 298.15 K, ±0.3 kcal/mol)

C13H16N2O5

isomer: ΔH relative to the lowest isomer listed (kcal/mol)
CN[C@H]1CCCO[C@H]1C(=O)Oc1cccc([N+](=O)[O-])c1: 0.0
CN[C@H]1CCCO[C@@H]1C(=O)Oc1cccc([N+](=O)[O-])c1: 1.6

C6H10N2

CCc1c[nH]c(C)n1: 0.0
CC(C)CC(=N)C#N: 19.6
C=CC[C@](C)(N)C#N: 23.4
CCC/N=C/CC#N: 24.8
C[C@](N)(C#N)C1CC1: 29.7
CN(C)/C=C/CC#N: 33.0
N#C[C@H](N)CC1CC1: 33.4
CN(C)C/C=C\C#N: 36.8
N=C=NCC1CCC1: 41.8
N/C=C\C=N\C1CC1: 42.2
C=C/N=C/C=C/CN: 44.1
CC#C/C=N/CCN: 59.6

C10H17N3OS

O=C(N[C@]12CSCN[C@H]1CCN2)C1CC1: 0.0
O=C(N[C@]12CSCN[C@@H]1CCN2)C1CC1: 1.8

C12H19N5O

Oc1c[nH]cc1/N=N/[C@H]1CC[C@@H]2NCNC[C@@H]2C1: 0.0
Oc1c[nH]cc1/N=N/[C@H]1CC[C@H]2NCNC[C@@H]2C1: 2.3